Calculated geometry (isolated molecules, Å, at the energy minimum):

Nc1nc(Cl)nnc1OCCCO, C6H9ClN4O2:

Rotational constants (GHz): 1.203, 0.433, 0.338

22
Nc1nc(Cl)nnc1OCCCO
N 0.43 2.13 -2.15
C -0.17 0.93 -2.02
N -0.53 0.24 -3.08
C -1.10 -0.95 -2.80
Cl -1.58 -1.87 -4.17
N -1.34 -1.49 -1.63
N -0.96 -0.76 -0.54
C -0.41 0.40 -0.71
O -0.02 1.18 0.30
C -0.37 0.79 1.65
C 0.77 0.07 2.34
C 1.08 -1.30 1.76
O -0.02 -2.18 1.83
H 0.65 2.66 -1.34
H 0.56 2.51 -3.07
H -0.60 1.72 2.15
H -1.27 0.17 1.62
H 1.66 0.70 2.31
H 0.48 -0.05 3.39
H 1.89 -1.75 2.34
H 1.44 -1.20 0.73
H -0.59 -1.96 1.08

COCCC(=O)NC[C@@H]1CO1, C7H13NO3:

Rotational constants (GHz): 1.652, 0.587, 0.468

24
COCCC(=O)NC[C@@H]1CO1
C 0.65 -0.64 -3.32
O 0.20 0.17 -2.25
C 1.17 1.14 -1.88
C 0.64 1.96 -0.73
C 0.56 1.26 0.61
O 0.76 1.85 1.66
N 0.25 -0.06 0.57
C 0.03 -0.80 1.79
C -1.35 -0.59 2.34
C -2.07 -1.66 3.02
O -2.39 -1.31 1.67
H 0.87 -0.02 -4.20
H -0.14 -1.34 -3.55
H 1.56 -1.19 -3.04
H 2.11 0.64 -1.61
H 1.37 1.79 -2.74
H 1.29 2.83 -0.58
H -0.35 2.34 -0.98
H -0.05 -0.44 -0.32
H 0.17 -1.86 1.58
H 0.77 -0.48 2.52
H -1.60 0.44 2.57
H -2.83 -1.42 3.75
H -1.59 -2.63 3.13

O=C(Oc1ncccn1)[C@@H]1CCC[C@@]1(Cl)C(=O)c1ncsn1, C13H11ClN4O3S:

Rotational constants (GHz): 0.343, 0.192, 0.142

33
O=C(Oc1ncccn1)[C@@H]1CCC[C@@]1(Cl)C(=O)c1ncsn1
O -0.83 0.48 -2.46
C -0.87 0.35 -1.27
O -1.01 -0.85 -0.65
C -1.10 -1.94 -1.50
N 0.03 -2.61 -1.67
C -0.07 -3.69 -2.45
C -1.27 -4.07 -3.03
C -2.38 -3.28 -2.75
N -2.30 -2.20 -1.98
C -0.79 1.45 -0.24
C -0.57 2.85 -0.84
C 0.53 3.51 0.00
C 0.60 2.68 1.28
C 0.34 1.25 0.78
Cl 1.81 0.62 -0.05
C -0.04 0.32 1.93
O -1.19 0.14 2.24
C 1.07 -0.31 2.73
N 2.15 0.45 3.10
C 2.94 -0.31 3.82
S 2.33 -1.89 3.99
N 0.98 -1.56 3.11
H 0.84 -4.25 -2.61
H -1.34 -4.94 -3.66
H -3.35 -3.51 -3.16
H -1.72 1.40 0.33
H -0.29 2.77 -1.89
H -1.50 3.42 -0.80
H 0.32 4.56 0.22
H 1.49 3.46 -0.52
H -0.22 2.93 1.95
H 1.54 2.75 1.82
H 3.86 0.03 4.25

O=C(Oc1ncccn1)[C@@H]1CCC[C@]1(Cl)C(=O)c1ncsn1, C13H11ClN4O3S:

Rotational constants (GHz): 0.340, 0.214, 0.150

33
O=C(Oc1ncccn1)[C@@H]1CCC[C@]1(Cl)C(=O)c1ncsn1
O -0.24 0.15 1.10
C 0.41 0.08 0.09
O 1.32 -0.89 -0.14
C 1.43 -1.83 0.87
N 2.36 -1.58 1.78
C 2.47 -2.50 2.73
C 1.68 -3.64 2.76
C 0.75 -3.77 1.74
N 0.61 -2.86 0.77
C 0.39 1.07 -1.04
C 1.53 2.11 -0.83
C 0.86 3.48 -0.99
C -0.55 3.24 -0.47
C -0.92 1.89 -1.06
Cl -1.40 2.12 -2.80
C -2.18 1.31 -0.42
O -2.88 1.98 0.29
C -2.58 -0.10 -0.78
N -1.70 -0.92 -1.43
C -2.26 -2.09 -1.57
S -3.84 -2.12 -0.93
N -3.76 -0.56 -0.44
H 3.23 -2.32 3.48
H 1.78 -4.38 3.54
H 0.09 -4.63 1.68
H 0.51 0.52 -1.97
H 2.35 1.95 -1.53
H 1.93 2.02 0.18
H 1.38 4.26 -0.44
H 0.83 3.77 -2.04
H -0.55 3.12 0.62
H -1.27 4.02 -0.72
H -1.78 -2.93 -2.04

C[C@@H](CC(C)(C)C)c1cc(N)cc(S(C)(=O)=O)c1Cl, C14H22ClNO2S:

Rotational constants (GHz): 0.476, 0.213, 0.185

41
C[C@@H](CC(C)(C)C)c1cc(N)cc(S(C)(=O)=O)c1Cl
C 2.05 1.97 -0.74
C 1.36 0.90 0.11
C 1.05 1.44 1.50
C 0.71 0.44 2.62
C -0.56 -0.36 2.32
C 1.87 -0.52 2.85
C 0.49 1.25 3.90
C 0.15 0.39 -0.64
C -0.94 1.24 -0.82
C -2.09 0.85 -1.50
N -3.19 1.70 -1.59
C -2.14 -0.43 -2.05
C -1.07 -1.29 -1.89
S -1.28 -2.91 -2.60
C -0.09 -2.97 -3.90
O -0.95 -3.90 -1.62
O -2.58 -2.93 -3.21
C 0.08 -0.89 -1.20
Cl 1.42 -1.98 -1.01
H 2.29 1.60 -1.73
H 1.41 2.85 -0.85
H 2.98 2.29 -0.26
H 2.06 0.07 0.22
H 1.93 2.01 1.83
H 0.23 2.18 1.43
H -1.40 0.30 2.10
H -0.82 -0.97 3.19
H -0.43 -1.04 1.48
H 1.67 -1.16 3.70
H 2.80 0.03 3.05
H 2.04 -1.17 1.98
H -0.35 1.95 3.78
H 0.26 0.59 4.74
H 1.37 1.83 4.15
H -0.90 2.23 -0.39
H -2.97 2.69 -1.53
H -3.82 1.50 -2.35
H -3.01 -0.78 -2.59
H 0.90 -2.87 -3.49
H -0.22 -3.95 -4.37
H -0.32 -2.18 -4.61

OCC(CO)CCc1ccccc1, C11H16O2:

Rotational constants (GHz): 1.740, 0.340, 0.330

29
OCC(CO)CCc1ccccc1
O -0.47 2.46 -1.83
C -1.52 2.35 -0.88
C -1.05 1.88 0.49
C -0.37 3.00 1.26
O 0.74 3.46 0.49
C -0.16 0.64 0.42
C -0.80 -0.53 -0.32
C 0.06 -1.76 -0.26
C -0.10 -2.71 0.74
C 0.73 -3.82 0.82
C 1.75 -3.99 -0.11
C 1.92 -3.05 -1.12
C 1.09 -1.95 -1.19
H 0.22 2.98 -1.41
H -2.23 1.65 -1.30
H -2.04 3.31 -0.77
H -1.95 1.62 1.06
H -0.03 2.63 2.23
H -1.08 3.82 1.42
H 1.14 4.20 0.95
H 0.09 0.32 1.44
H 0.78 0.89 -0.07
H -1.78 -0.76 0.13
H -0.97 -0.26 -1.36
H -0.89 -2.58 1.47
H 0.59 -4.55 1.61
H 2.40 -4.86 -0.05
H 2.71 -3.18 -1.85
H 1.22 -1.22 -1.98